Enthalpies of homolysis, calculated (gas phase, 298.15 K, some bonds left out, ±2 kJ/mol):

C=Cc1ccc(-c2ccc(F)cc2)o1

| bond | radicals formed | enthalpy of homolysis (kJ/mol) |
| --- | --- | --- |
| C-H | C=[C]c1ccc(-c2ccc(F)cc2)o1 + [H] | 431 |
| C-H | [CH]=Cc1ccc(-c2ccc(F)cc2)o1 + [H] | 472 |
| C-H | C=Cc1ccc(-c2[c]cc(F)cc2)o1 + [H] | 477 |
| C-H | C=Cc1ccc(-c2c[c]c(F)cc2)o1 + [H] | 482 |
| C-H | C=Cc1c[c]c(-c2ccc(F)cc2)o1 + [H] | 500 |
| C-H | C=Cc1[c]cc(-c2ccc(F)cc2)o1 + [H] | 502 |
| C-F | C=Cc1ccc(-c2cc[c]cc2)o1 + [F] | 530 |
| C-C | [CH]=C + Fc1ccc(-c2cc[c]o2)cc1 | 531 |
| C-C | C=Cc1cc[c]o1 + Fc1cc[c]cc1 | 538 |

C=Cc1ccc(Br)o1

| bond | radicals formed | enthalpy of homolysis (kJ/mol) |
| --- | --- | --- |
| C-Br | C=Cc1cc[c]o1 + [Br] | 360 |
| C-H | C=[C]c1ccc(Br)o1 + [H] | 437 |
| C-H | [CH]=Cc1ccc(Br)o1 + [H] | 473 |
| C-H | C=Cc1[c]cc(Br)o1 + [H] | 502 |
| C-H | C=Cc1c[c]c(Br)o1 + [H] | 507 |
| C-C | [CH]=C + Brc1cc[c]o1 | 531 |

C=Cc1ccc(C(C)C)o1

| bond | radicals formed | enthalpy of homolysis (kJ/mol) |
| --- | --- | --- |
| C-C | C=Cc1ccc([CH]C)o1 + [CH3] | 299 |
| C-H | C=Cc1ccc([C](C)C)o1 + [H] | 336 |
| C-H | [CH2]C(C)c1ccc(C=C)o1 + [H] | 429 |
| C-C | C=Cc1cc[c]o1 + C[CH]C | 463 |
| C-H | [CH]=Cc1ccc(C(C)C)o1 + [H] | 472 |
| C-H | C=Cc1[c]cc(C(C)C)o1 + [H] | 501 |
| C-H | C=Cc1c[c]c(C(C)C)o1 + [H] | 501 |
| C-C | [CH]=C + CC(C)c1cc[c]o1 | 527 |

C=Cc1ccc(C=O)o1

| bond | radicals formed | enthalpy of homolysis (kJ/mol) |
| --- | --- | --- |
| C-H | C=Cc1ccc([C]=O)o1 + [H] | 381 |
| C-H | C=[C]c1ccc(C=O)o1 + [H] | 430 |
| C-C | C=Cc1cc[c]o1 + [CH]=O | 446 |
| C-H | [CH]=Cc1ccc(C=O)o1 + [H] | 472 |
| C-H | C=Cc1[c]cc(C=O)o1 + [H] | 503 |
| C-H | C=Cc1c[c]c(C=O)o1 + [H] | 504 |
| C-C | [CH]=C + O=Cc1cc[c]o1 | 528 |

C=Cc1ccc(CC#N)o1

| bond | radicals formed | enthalpy of homolysis (kJ/mol) |
| --- | --- | --- |
| C-H | C=Cc1ccc([CH]C#N)o1 + [H] | 315 |
| C-C | [CH2]c1ccc(C=C)o1 + [C]#N | 415 |
| C-C | C=Cc1cc[c]o1 + [CH2]C#N | 426 |
| C-H | C=[C]c1ccc(CC#N)o1 + [H] | 434 |
| C-H | [CH]=Cc1ccc(CC#N)o1 + [H] | 472 |
| C-H | C=Cc1c[c]c(CC#N)o1 + [H] | 499 |
| C-H | C=Cc1[c]cc(CC#N)o1 + [H] | 503 |
| C-C | [CH]=C + N#CCc1cc[c]o1 | 523 |

C=Cc1ccc(Cc2ccccc2)o1

| bond | radicals formed | enthalpy of homolysis (kJ/mol) |
| --- | --- | --- |
| C-H | C=Cc1ccc([CH]c2ccccc2)o1 + [H] | 328 |
| C-C | [CH2]c1ccc(C=C)o1 + [c]1ccccc1 | 356 |
| C-C | C=Cc1cc[c]o1 + [CH2]c1ccccc1 | 419 |
| C-H | C=[C]c1ccc(Cc2ccccc2)o1 + [H] | 436 |
| C-H | C=Cc1ccc(Cc2c[c]ccc2)o1 + [H] | 471 |
| C-H | [CH]=Cc1ccc(Cc2ccccc2)o1 + [H] | 472 |
| C-H | C=Cc1ccc(Cc2[c]cccc2)o1 + [H] | 472 |
| C-H | C=Cc1ccc(Cc2cc[c]cc2)o1 + [H] | 472 |
| C-H | C=Cc1[c]cc(Cc2ccccc2)o1 + [H] | 501 |
| C-H | C=Cc1c[c]c(Cc2ccccc2)o1 + [H] | 503 |
| C-C | [CH]=C + [c]1ccc(Cc2ccccc2)o1 | 528 |

C=Cc1ccc(OC(C)=O)o1

| bond | radicals formed | enthalpy of homolysis (kJ/mol) |
| --- | --- | --- |
| C-O | C=Cc1ccc([O])o1 + C[C]=O | 212 |
| C-C | C=Cc1ccc(O[C]=O)o1 + [CH3] | 400 |
| C-H | [CH2]C(=O)Oc1ccc(C=C)o1 + [H] | 410 |
| C-H | C=[C]c1ccc(OC(C)=O)o1 + [H] | 440 |
| C-O | C=Cc1cc[c]o1 + CC([O])=O | 444 |
| C-H | [CH]=Cc1ccc(OC(C)=O)o1 + [H] | 473 |
| C-H | C=Cc1[c]cc(OC(C)=O)o1 + [H] | 501 |
| C-H | C=Cc1c[c]c(OC(C)=O)o1 + [H] | 507 |
| C-C | [CH]=C + CC(=O)Oc1cc[c]o1 | 533 |

C=Cc1ccc(OS(C)(=O)=O)o1

| bond | radicals formed | enthalpy of homolysis (kJ/mol) |
| --- | --- | --- |
| O-S | C=Cc1ccc([O])o1 + C[S](=O)=O | 137 |
| C-H | C=[C]c1ccc(OS(C)(=O)=O)o1 + [H] | 437 |
| C-H | [CH2]S(=O)(=O)Oc1ccc(C=C)o1 + [H] | 440 |
| C-O | C=Cc1cc[c]o1 + CS([O])(=O)=O | 443 |
| C-H | [CH]=Cc1ccc(OS(C)(=O)=O)o1 + [H] | 471 |
| C-H | C=Cc1[c]cc(OS(C)(=O)=O)o1 + [H] | 503 |
| C-H | C=Cc1c[c]c(OS(C)(=O)=O)o1 + [H] | 510 |
| C-C | [CH]=C + CS(=O)(=O)Oc1cc[c]o1 | 532 |